Bond strengths, computed (gas phase, 298.15 K, some bonds left out, machine-learned potential, ±0.6 kcal/mol):

**CCC(N)Cc1nnc(OC(C#N)(COC)NC(C)=O)cc1Br**

bond	radicals formed	bond dissociation enthalpy (kcal/mol)
C-O	CCC(N)Cc1nnc([O])cc1Br + COC[C](C#N)NC(C)=O	59.4
C-C	CC[CH]N + [CH2]c1nnc(OC(C#N)(COC)NC(C)=O)cc1Br	72.6
C-C	CCC(N)Cc1nnc(O[C](C#N)NC(C)=O)cc1Br + [CH2]OC	75.2
C-Br	CCC(N)Cc1[c]cc(OC(C#N)(COC)NC(C)=O)nn1 + [Br]	78.9
C-C	[CH2]C + COCC(C#N)(NC(C)=O)Oc1cc(Br)c(C[CH]N)nn1	81.2
C-O	CCC(N)Cc1nnc(OC(C#N)(C[O])NC(C)=O)cc1Br + [CH3]	82.2
C-O	[CH2]C(C#N)(NC(C)=O)Oc1cc(Br)c(CC(N)CC)nn1 + C[O]	84.8
C-N	CCC(N)Cc1nnc(O[C](C#N)COC)cc1Br + CC([NH])=O	85.0
C-N	CC[CH]Cc1nnc(OC(C#N)(COC)NC(C)=O)cc1Br + [NH2]	86.2
C-H	CCC(N)[CH]c1nnc(OC(C#N)(COC)NC(C)=O)cc1Br + [H]	88.7
C-C	[CH3] + [CH2]C(N)Cc1nnc(OC(C#N)(COC)NC(C)=O)cc1Br	89.2
C-C	CCC(N)Cc1nnc(OC(C#N)(COC)N[C]=O)cc1Br + [CH3]	89.3
C-H	CC[C](N)Cc1nnc(OC(C#N)(COC)NC(C)=O)cc1Br + [H]	91.0
C-H	CCC(N)Cc1nnc(OC(C#N)([CH]OC)NC(C)=O)cc1Br + [H]	95.3
C-N	CCC(N)Cc1nnc(OC([NH])(C#N)COC)cc1Br + C[C]=O	96.1
C-H	[CH2]OCC(C#N)(NC(C)=O)Oc1cc(Br)c(CC(N)CC)nn1 + [H]	96.5
C-H	[CH2]C(=O)NC(C#N)(COC)Oc1cc(Br)c(CC(N)CC)nn1 + [H]	98.2
C-H	C[CH]C(N)Cc1nnc(OC(C#N)(COC)NC(C)=O)cc1Br + [H]	98.4
C-H	[CH2]CC(N)Cc1nnc(OC(C#N)(COC)NC(C)=O)cc1Br + [H]	100.8
C-O	CCC(N)Cc1nn[c]cc1Br + COCC([O])(C#N)NC(C)=O	100.9
N-H	CCC([NH])Cc1nnc(OC(C#N)(COC)NC(C)=O)cc1Br + [H]	101.1
C-C	[CH2]C(N)CC + COCC(C#N)(NC(C)=O)Oc1cc(Br)[c]nn1	103.5
C-C	CCC(N)Cc1nnc(O[C](COC)NC(C)=O)cc1Br + [C]#N	107.3
N-H	CCC(N)Cc1nnc(OC(C#N)(COC)[N]C(C)=O)cc1Br + [H]	108.3
C-H	CCC(N)Cc1nnc(OC(C#N)(COC)NC(C)=O)[c]c1Br + [H]	114.7

**CC(C)(S)CBr**

bond	radicals formed	bond dissociation enthalpy (kcal/mol)
C-S	C[C](C)CBr + [SH]	68.7
C-Br	[CH2]C(C)(C)S + [Br]	70.7
C-C	[CH3] + C[C](S)CBr	80.6
C-C	C[C](C)S + [CH2]Br	84.0
S-H	CC(C)([S])CBr + [H]	88.1
C-H	CC(C)(S)[CH]Br + [H]	98.4
C-H	[CH2]C(C)(S)CBr + [H]	101.1

**CSc1nc(O)cs1**

bond	radicals formed	bond dissociation enthalpy (kcal/mol)
C-S	[CH3] + Oc1csc([S])n1	64.2
O-H	CSc1nc([O])cs1 + [H]	80.9
C-S	C[S] + Oc1cs[c]n1	87.7
C-H	[CH2]Sc1nc(O)cs1 + [H]	95.3
C-O	CSc1n[c]cs1 + [OH]	114.9
C-H	CSc1nc(O)[c]s1 + [H]	116.6

**CN(c1nnno1)[Si](C)(C)CN(C(=O)c1c[nH]nn1)C(N)B(O)O**

bond	radicals formed	bond dissociation enthalpy (kcal/mol)
C-N	CN(c1nnno1)[Si](C)(C)C[N]C(=O)c1c[nH]nn1 + N[CH]B(O)O	72.7
C-N	CN(c1nnno1)[Si](C)(C)CN([CH]B(O)O)C(=O)c1c[nH]nn1 + [NH2]	76.5
C-H	CN(c1nnno1)[Si](C)(C)CN([C](N)B(O)O)C(=O)c1c[nH]nn1 + [H]	82.6
C-N	[CH3] + C[Si](C)(CN(C(=O)c1c[nH]nn1)C(N)B(O)O)[N]c1nnno1	86.7
C-Si	CN(c1nnno1)[Si](C)C + [CH2]N(C(=O)c1c[nH]nn1)C(N)B(O)O	87.8
C-H	CN(c1nnno1)[Si](C)(C)[CH]N(C(=O)c1c[nH]nn1)C(N)B(O)O + [H]	88.9
C-N	[CH2][Si](C)(C)N(C)c1nnno1 + NC([N]C(=O)c1c[nH]nn1)B(O)O	89.8
C-H	[CH2]N(c1nnno1)[Si](C)(C)CN(C(=O)c1c[nH]nn1)C(N)B(O)O + [H]	93.7
C-B	CN(c1nnno1)[Si](C)(C)CN([CH]N)C(=O)c1c[nH]nn1 + O[B]O	94.1
N-H	CN(c1nnno1)[Si](C)(C)CN(C(=O)c1c[nH]nn1)C([NH])B(O)O + [H]	97.4
C-N	CN(c1nnno1)[Si](C)(C)C[N]C(N)B(O)O + O=[C]c1c[nH]nn1	100.2
C-H	[CH2][Si](C)(CN(C(=O)c1c[nH]nn1)C(N)B(O)O)N(C)c1nnno1 + [H]	101.9
N-H	CN(c1nnno1)[Si](C)(C)CN(C(=O)C1=C[N]N=N1)C(N)B(O)O + [H]	107.4
N-Si	C[N]c1nnno1 + C[Si](C)CN(C(=O)c1c[nH]nn1)C(N)B(O)O	108.7
C-C	CN(c1nnno1)[Si](C)(C)CN([C]=O)C(N)B(O)O + [c]1c[nH]nn1	111.6
C-H	CN(c1nnno1)[Si](C)(C)CN(C(=O)c1[c][nH]nn1)C(N)B(O)O + [H]	123.3